Isomers (calculated, gas phase, 298.15 K):

C8H13NO3 (±0.01 eV)

| isomer | enthalpy above the lowest of these (eV) |
| --- | --- |
| CC(=O)OC/C(=N/O)C1CCC1 | 0.012 |
| CC(=O)OC/C(=N\O)C1CCC1 | 0.000 |

C16H24BrClN2O3 (±0.014 eV)

| isomer | enthalpy above the lowest of these (eV) |
| --- | --- |
| CO[C@H](Cl)Oc1[nH]c(CO[C@@]23CCCCCC[C@H]2CC3)nc1Br | 0.091 |
| CO[C@H](Cl)Oc1[nH]c(CO[C@]23CCCCCC[C@H]2CC3)nc1Br | 0.000 |
| CO[C@H](Cl)Oc1[nH]c(CO[C@]23CCCCCC[C@@H]2CC3)nc1Br | 0.034 |
| CO[C@H](Cl)Oc1[nH]c(CO[C@@]23CCCCCC[C@@H]2CC3)nc1Br | 0.120 |

C5H10S (±0.013 eV)

| isomer | enthalpy above the lowest of these (eV) |
| --- | --- |
| C=C(C)CSC | 0.674 |
| C1CCSCC1 | 0.000 |
| C=CCCCS | 0.785 |
| CSCC1CC1 | 1.132 |
| C=CCSCC | 0.810 |
| CC(=S)C(C)C | 0.488 |
| CC(C)[C@H]1CS1 | 0.548 |
| CC(C)/C=C\S | 0.639 |

C14H28N2 (±0.011 eV)

| isomer | enthalpy above the lowest of these (eV) |
| --- | --- |
| CC(C)(C)[C@]1(NN)CCCC[C@@H]2CCC[C@H]21 | 0.000 |
| CC(C)(C)[C@]1(NN)CCCC[C@H]2CCC[C@H]21 | 0.105 |
| CC(C)(C)[C@]1(NN)CCCC[C@H]2CCC[C@@H]21 | 0.036 |
| CC(C)(C)[C@]1(NN)CCCC[C@@H]2CCC[C@@H]21 | 0.122 |

C5H8N2O (±0.008 eV)

| isomer | enthalpy above the lowest of these (eV) |
| --- | --- |
| CC#CC/C(N)=N/O | 0.000 |
| CC#CC/C(N)=N\O | 0.163 |

C11H10F3NOS (±0.03 eV)

| isomer | enthalpy above the lowest of these (eV) |
| --- | --- |
| CS[C@H]1C(=O)N[C@@H]1c1ccc(C(F)(F)F)cc1 | 0.082 |
| CS/C=N/C(=O)Cc1ccc(C(F)(F)F)cc1 | 0.000 |
| CSC[C@](O)(C#N)c1ccc(C(F)(F)F)cc1 | 0.212 |
| C[S@](=O)[C@H](C#N)Cc1ccc(C(F)(F)F)cc1 | 0.744 |

C6H14N2O2 (±0.02 eV)

| isomer | enthalpy above the lowest of these (eV) |
| --- | --- |
| CC(=O)NC[C@H](O)CCN | 0.000 |
| COC[C@H](N)CNC(C)=O | 0.548 |
| CN(C)C[C@H](O)CC(N)=O | 0.316 |

C11H11N7O4S (±0.014 eV)

| isomer | enthalpy above the lowest of these (eV) |
| --- | --- |
| CC(=O)N/C(=N\[C@H]1CCOC1)c1nc([N+](=O)[O-])nc2snnc12 | 0.000 |
| CC(=O)N/C(=N/[C@H]1CCOC1)c1nc([N+](=O)[O-])nc2snnc12 | 0.011 |